## Torsional profiles, computed (isolated molecules, the rest relaxed at each angle, atoms numbered as in the SMILES, hydrogens last, ±0.004 eV)

### ClC/C=C/c1ccc(Cl)cc1

| C3-C4-C5-C6 angle (degrees) | energy (eV) |
| --- | --- |
| -150 | 0.011 |
| -120 | 0.086 |
| -90 | 0.155 |
| -60 | 0.087 |
| -30 | 0.010 |
| 0 | 0.000 |
| 30 | 0.010 |
| 60 | 0.087 |
| 90 | 0.155 |
| 120 | 0.086 |
| 150 | 0.011 |
| 180 | 0.000 |

### CBC(C)=O

| C1-B2-C3-C4 angle (degrees) | energy (eV) |
| --- | --- |
| -150 | 0.077 |
| -120 | 0.022 |
| -90 | 0.001 |
| -60 | 0.027 |
| -30 | 0.108 |
| 0 | 0.171 |
| 30 | 0.108 |
| 60 | 0.027 |
| 90 | 0.001 |
| 120 | 0.022 |
| 150 | 0.077 |
| 180 | 0.134 |

### FC(F)(F)O[C@H]1C=C[C@@H](Cl)C=C1

| C2-O5-C6-C7 angle (degrees) | energy (eV) |
| --- | --- |
| -150 | 0.143 |
| -120 | 0.177 |
| -90 | 0.098 |
| -60 | 0.089 |
| -30 | 0.119 |
| 0 | 0.181 |
| 30 | 0.129 |
| 60 | 0.063 |
| 90 | 0.010 |
| 120 | 0.001 |
| 150 | 0.016 |
| 180 | 0.068 |

### C=C=CCC(C)=O

| C2-C3-C4-C5 angle (degrees) | energy (eV) |
| --- | --- |
| -150 | 0.058 |
| -120 | 0.001 |
| -90 | 0.016 |
| -60 | 0.078 |
| -30 | 0.053 |
| 0 | 0.039 |
| 30 | 0.053 |
| 60 | 0.078 |
| 90 | 0.016 |
| 120 | 0.001 |
| 150 | 0.058 |
| 180 | 0.122 |

### C[C@@H](Br)C1CC1

| C1-C2-C4-C5 angle (degrees) | energy (eV) |
| --- | --- |
| -150 | 0.056 |
| -120 | 0.163 |
| -90 | 0.204 |
| -60 | 0.088 |
| -30 | 0.068 |
| 0 | 0.145 |
| 30 | 0.232 |
| 60 | 0.085 |
| 90 | 0.000 |
| 120 | 0.094 |
| 150 | 0.191 |
| 180 | 0.100 |